Calculated reaction enthalpies from bond strengths (gas phase, 298.15 K, bond dissociation enthalpies in kJ/mol, ±2 kJ/mol)

CC(=O)OC(C)CN(C)C + ClCl → CC(=O)OC(Cl)CN(C)C + CCl: ΔH -77.6 kJ/mol
  broken: C-C in CC(=O)OC(C)CN(C)C 378.7, Cl-Cl in ClCl 242.0
  formed: C-Cl in CC(=O)OC(Cl)CN(C)C 348.6, C-Cl in CCl 349.7

CN(C)c1cc(CO)n[nH]1 + CCl → C + CN(C)c1cc(C(O)Cl)n[nH]1: ΔH -40.4 kJ/mol
  broken: H-C in CN(C)c1cc(CO)n[nH]1 348.3, C-Cl in CCl 349.7
  formed: H-C in C 438.0, C-Cl in CN(C)c1cc(C(O)Cl)n[nH]1 300.4